Conformers, computed (isolated molecules, atoms numbered as in the SMILES, hydrogens last, ±0.4 kJ/mol)

O=C(Nc1cnc(F)cc1/C=N\O)[C@@]12CCNC[C@@H]1COCC2

conformer: shape, ΔE (kJ/mol)
- 1: O1-C2-N3-C4 -13°; C2-N3-C4-C5 56°; C9-C10-C11-N12 129°; C11-N12-O13-H28 -174°; O1-C2-C14-C15 37°; hydrogen bond N3-H···O13 1.97 Å, 0.00
- 2: O1-C2-N3-C4 -10°; C2-N3-C4-C5 47°; C9-C10-C11-N12 130°; C11-N12-O13-H28 -174°; O1-C2-C14-C15 33°; hydrogen bond N3-H···O13 1.96 Å, 0.37
- 3: O1-C2-N3-C4 1°; C2-N3-C4-C5 129°; C9-C10-C11-N12 108°; C11-N12-O13-H28 -176°; O1-C2-C14-C15 135°; hydrogen bond N3-H···N17 1.86 Å, 1.10
- 4: O1-C2-N3-C4 0°; C2-N3-C4-C5 -22°; C9-C10-C11-N12 -136°; C11-N12-O13-H28 -154°; O1-C2-C14-C15 97°; hydrogen bond N3-H···O13 1.79 Å; hydrogen bond O13-H···N17 1.94 Å, 2.16
- 5: O1-C2-N3-C4 -3°; C2-N3-C4-C5 38°; C9-C10-C11-N12 129°; C11-N12-O13-H28 -174°; O1-C2-C14-C15 104°; hydrogen bond N3-H···O13 1.97 Å, 9.59

O=C(Nc1cnc(F)cc1/C=N\O)[C@@]12CCNC[C@H]1COCC2

- 1: O1-C2-N3-C4 2°; C2-N3-C4-C5 26°; C9-C10-C11-N12 39°; C11-N12-O13-H28 178°; O1-C2-C14-C15 122°; hydrogen bond N3-H···N17 1.82 Å, 0.00
- 2: O1-C2-N3-C4 0°; C2-N3-C4-C5 38°; C9-C10-C11-N12 127°; C11-N12-O13-H28 -176°; O1-C2-C14-C15 59°; C2 on C14 axial; C23 on C14 equatorial; C20 on C19 equatorial; C2 on C14 axial; C15 on C14 equatorial; C18 on C19 equatorial; hydrogen bond N3-H···O13 2.00 Å, 1.84
- 3: O1-C2-N3-C4 8°; C2-N3-C4-C5 113°; C9-C10-C11-N12 51°; C11-N12-O13-H28 178°; O1-C2-C14-C15 -117°; C2 on C14 axial; C23 on C14 equatorial; C20 on C19 equatorial; C2 on C14 axial; C15 on C14 equatorial; C18 on C19 equatorial, 3.37
- 4: O1-C2-N3-C4 -11°; C2-N3-C4-C5 57°; C9-C10-C11-N12 128°; C11-N12-O13-H28 -174°; O1-C2-C14-C15 -83°; hydrogen bond N3-H···O13 1.99 Å, 9.67

FC(F)(F)O/C=C/[C@@H]1C[C@@H]1c1cccs1

- 1: F1-C2-O5-C6 -178°; C2-O5-C6-C7 156°; C6-C7-C8-C9 -144°; C9-C10-C11-C12 28°, 0.00
- 2: F1-C2-O5-C6 -180°; C2-O5-C6-C7 -179°; C6-C7-C8-C9 -21°; C9-C10-C11-C12 27°, 2.68
- 3: F1-C2-O5-C6 180°; C2-O5-C6-C7 159°; C6-C7-C8-C9 -24°; C9-C10-C11-C12 26°, 3.11
- 4: F1-C2-O5-C6 179°; C2-O5-C6-C7 -169°; C6-C7-C8-C9 -23°; C9-C10-C11-C12 -169°, 4.16
- 5: F1-C2-O5-C6 -180°; C2-O5-C6-C7 -170°; C6-C7-C8-C9 111°; C9-C10-C11-C12 179°, 6.29